Calculated reaction enthalpies from bond strengths (isolated molecules, 298.15 K, bond dissociation enthalpies in kJ/mol, from a machine-learned potential, ±2 kJ/mol):

CCC(C)(C)C(C)=O + OO -> CCO + CC(=O)C(C)(C)O; broken C-C in CCC(C)(C)C(C)=O 318.9, O-O in OO 209.5; formed C-O in CCO 392.7, C-O in CC(=O)C(C)(C)O 369.8; ΔH 528.4 - 762.5 = -234.1 kJ/mol

CCC(C)(C)C(F)(F)F + CCl -> CC(C)(C)C(F)(F)F + CCCl; broken C-C in CCC(C)(C)C(F)(F)F 363.6, C-Cl in CCl 349.7; formed C-C in CC(C)(C)C(F)(F)F 374.3, C-Cl in CCCl 354.2; ΔH 713.3 - 728.5 = -15.2 kJ/mol